## Conformers (calculated, isolated molecules, atoms numbered as in the SMILES, hydrogens last, ±0.1 kcal/mol)

### CC(=O)O[C@@H](O)C(=O)OCc1ccccc1

{"conformer": "1", "shape": "C1-C2-O4-C5 -180°; C2-O4-C5-O6 124°; O4-C5-O6-H21 88°; O4-C5-C7-O8 -101°; C5-C7-O9-C10 -170°; hydrogen bond O6-H···O8 2.16 Å", "energy_above_the_lowest_kcal_per_mol": 0.00}
{"conformer": "2", "shape": "C1-C2-O4-C5 -175°; C2-O4-C5-O6 93°; O4-C5-O6-H21 90°; O4-C5-C7-O8 -103°; C5-C7-O9-C10 -179°; hydrogen bond O6-H···O8 2.14 Å", "energy_above_the_lowest_kcal_per_mol": 0.09}
{"conformer": "3", "shape": "C1-C2-O4-C5 -178°; C2-O4-C5-O6 -68°; O4-C5-O6-H21 78°; O4-C5-C7-O8 37°; C5-C7-O9-C10 -178°; hydrogen bond O6-H···O3 2.25 Å", "energy_above_the_lowest_kcal_per_mol": 0.37}
{"conformer": "4", "shape": "C1-C2-O4-C5 -178°; C2-O4-C5-O6 -69°; O4-C5-O6-H21 82°; O4-C5-C7-O8 41°; C5-C7-O9-C10 179°", "energy_above_the_lowest_kcal_per_mol": 0.76}
{"conformer": "5", "shape": "C1-C2-O4-C5 178°; C2-O4-C5-O6 -177°; O4-C5-O6-H21 68°; O4-C5-C7-O8 -51°; C5-C7-O9-C10 -178°", "energy_above_the_lowest_kcal_per_mol": 2.01}

### F[N@@]1C[C@@H]1CCl

{"conformer": "1", "shape": "C3-C4-C5-Cl6 86°", "energy_above_the_lowest_kcal_per_mol": 0.00}
{"conformer": "2", "shape": "C3-C4-C5-Cl6 -20°", "energy_above_the_lowest_kcal_per_mol": 1.21}

### F[N@@]1C[C@H]1CCl

{"conformer": "1", "shape": "C3-C4-C5-Cl6 -89°", "energy_above_the_lowest_kcal_per_mol": 0.00}
{"conformer": "2", "shape": "C3-C4-C5-Cl6 152°", "energy_above_the_lowest_kcal_per_mol": 0.06}

### CC(C)/C=C(/c1ccc(F)cc1)C1CC1

{"conformer": "1", "shape": "C1-C2-C4-C5 -118°; C4-C5-C6-C7 -35°; C4-C5-C13-C14 65°", "energy_above_the_lowest_kcal_per_mol": 0.00}
{"conformer": "2", "shape": "C1-C2-C4-C5 -127°; C4-C5-C6-C7 144°; C4-C5-C13-C14 136°", "energy_above_the_lowest_kcal_per_mol": 0.06}

### CC(C)/C=C(\c1ccc(F)cc1)C1CC1

{"conformer": "1", "shape": "C1-C2-C4-C5 -116°; C4-C5-C6-C7 -121°; C4-C5-C13-C14 -25°", "energy_above_the_lowest_kcal_per_mol": 0.00}
{"conformer": "2", "shape": "C1-C2-C4-C5 -116°; C4-C5-C6-C7 80°; C4-C5-C13-C14 -92°", "energy_above_the_lowest_kcal_per_mol": 0.20}
{"conformer": "3", "shape": "C1-C2-C4-C5 32°; C4-C5-C6-C7 82°; C4-C5-C13-C14 -141°", "energy_above_the_lowest_kcal_per_mol": 2.16}
{"conformer": "4", "shape": "C1-C2-C4-C5 29°; C4-C5-C6-C7 -110°; C4-C5-C13-C14 92°", "energy_above_the_lowest_kcal_per_mol": 3.14}

### C[C@@H]1CC[C@@H]2CCCO[C@]21O

{"conformer": "1", "shape": "O9-C10-O11-H27 62°; C4 on C5 equatorial; O11 on C10 axial; C2 on C10 equatorial", "energy_above_the_lowest_kcal_per_mol": 0.00}
{"conformer": "2", "shape": "O9-C10-O11-H27 -83°; C4 on C5 equatorial; O11 on C10 axial; C2 on C10 equatorial", "energy_above_the_lowest_kcal_per_mol": 2.44}
{"conformer": "3", "shape": "O9-C10-O11-H27 53°", "energy_above_the_lowest_kcal_per_mol": 4.08}